**Calculated electron affinities of radicals (isolated molecules, 298.15 K, from a machine-learned potential, ±0.5 kcal/mol)**

radical,anion,electron affinity (kcal/mol)
C=C(C)[C]1CNC1=O,C=C(C)[C-]1CNC1=O,40.2
C=C(C)C1C[N]C1=O,C=C(C)C1C[N-]C1=O,66.7
CC=C=CB([O])O,CC=C=CB([O-])O,73.2